A relaxed molecule: calculated positions (Å); atoms in the order of the SMILES, hydrogens last

NC(=O)C[C@@H](N)CC(=O)O

atom	x (Å)	y (Å)	z (Å)
N1	-0.488	0.971	2.988
C2	-0.623	0.071	1.984
O3	-1.293	-0.940	2.105
C4	0.109	0.426	0.705
C5	0.288	-0.763	-0.229
N6	-1.022	-1.179	-0.749
C7	1.189	-0.392	-1.406
C8	0.719	0.813	-2.208
O9	1.478	1.644	-2.629
O10	-0.598	0.882	-2.433
H11	0.021	1.824	2.864
H12	-1.017	0.830	3.829
H13	-0.462	1.209	0.199
H14	1.085	0.851	0.947
H15	0.770	-1.568	0.334
H16	-1.638	-1.345	0.041
H17	-0.929	-2.060	-1.241
H18	1.248	-1.241	-2.093
H19	2.200	-0.179	-1.067
H20	-1.036	0.146	-1.940

Angles: N1–C2–O3 122°, N1–C2–C4 115°, O3–C2–C4 123°, C2–C4–C5 113°, C4–C5–N6 109°, C4–C5–C7 111°, N6–C5–C7 109°, C5–C7–C8 115°, C7–C8–O9 122°, C7–C8–O10 116°, O9–C8–O10 122°

C5 [C@@H]: H15, N6, C7 clockwise seen from C4